## Enthalpies of homolysis of N#CC1CCCCC1Br (computed, isolated molecules, 298.15 K, ±2 kJ/mol)

| bond | radicals formed | enthalpy of homolysis (kJ/mol) |
| --- | --- | --- |
| C-Br | N#CC1[CH]CCCC1 + [Br] | 298 |
| C-H | N#C[C]1CCCCC1Br + [H] | 374 |
| C-H | N#CC1CCC[CH]C1Br + [H] | 404 |
| C-H | N#CC1CCCC[C]1Br + [H] | 410 |
| C-H | N#CC1CC[CH]CC1Br + [H] | 417 |
| C-H | N#CC1C[CH]CCC1Br + [H] | 418 |
| C-H | N#CC1[CH]CCCC1Br + [H] | 422 |
| C-C | [C]#N + BrC1[CH]CCCC1 | 483 |